Conformers of O=C(O)CC[P@@H]F, calculated (isolated molecules, atoms numbered as in the SMILES, hydrogens last, ±0.1 kcal/mol)

conformer,shape,relative energy (kcal/mol)
1,O1-C2-O3-H8 0°; O1-C2-C4-C5 -11°; C2-C4-C5-P6 -77°; C4-C5-P6-F7 -53°,0.00
2,O1-C2-O3-H8 0°; O1-C2-C4-C5 1°; C2-C4-C5-P6 179°; C4-C5-P6-F7 -49°,0.25
3,O1-C2-O3-H8 0°; O1-C2-C4-C5 -4°; C2-C4-C5-P6 176°; C4-C5-P6-F7 75°,0.71
4,O1-C2-O3-H8 0°; O1-C2-C4-C5 16°; C2-C4-C5-P6 71°; C4-C5-P6-F7 82°,0.87
5,O1-C2-O3-H8 0°; O1-C2-C4-C5 28°; C2-C4-C5-P6 81°; C4-C5-P6-F7 -39°,1.22